Conformers (calculated, gas phase, atoms numbered as in the SMILES, hydrogens last, from a machine-learned potential, ±0.4 kJ/mol)

**CCN1C[C@@H](CO)CC1=O**

conformer: shape | energy above the lowest (kJ/mol)
- 1: C1-C2-N3-C4 76°; C4-C5-C6-O7 -64°; C5-C6-O7-H21 178° | 0.00
- 2: C1-C2-N3-C4 -76°; C4-C5-C6-O7 -64°; C5-C6-O7-H21 178° | 0.09
- 3: C1-C2-N3-C4 -80°; C4-C5-C6-O7 -63°; C5-C6-O7-H21 180° | 0.12
- 4: C1-C2-N3-C4 -75°; C4-C5-C6-O7 -60°; C5-C6-O7-H21 -180° | 1.25
- 5: C1-C2-N3-C4 -76°; C4-C5-C6-O7 61°; C5-C6-O7-H21 176° | 2.85

**N[C@@](Cl)(c1ccc2cc3c(cc2c1[N+](=O)[O-])CCS3)C(F)F**

- 1: H23-N1-C2-Cl3 -64°; N1-C2-C4-C5 -151°; C12-C13-N14-O15 -99°; N1-C2-C20-F21 57° | 0.00
- 2: H23-N1-C2-Cl3 63°; N1-C2-C4-C5 -169°; C12-C13-N14-O15 93°; N1-C2-C20-F21 49° | 7.16
- 3: H23-N1-C2-Cl3 -60°; N1-C2-C4-C5 20°; C12-C13-N14-O15 109°; N1-C2-C20-F21 -69° | 7.35
- 4: H23-N1-C2-Cl3 -69°; N1-C2-C4-C5 105°; C12-C13-N14-O15 66°; N1-C2-C20-F21 58°; hydrogen bond N1-H···O16 2.04 Å | 10.80
- 5: H23-N1-C2-Cl3 -66°; N1-C2-C4-C5 -163°; C12-C13-N14-O15 89°; N1-C2-C20-F21 -65° | 12.74

**CC(=O)[C@@]1(CN2COC[C@@H](F)C2)CCCS[C@@H]1O**

- 1: C1-C2-C4-C5 93°; C2-C4-C5-N6 -65°; C4-C5-N6-C7 -122°; S16-C17-O18-H38 45°; C2 on C4 axial; C5 on C4 equatorial; O18 on C17 axial; C5 on N6 equatorial; F11 on C10 axial | 0.00
- 2: C1-C2-C4-C5 81°; C2-C4-C5-N6 179°; C4-C5-N6-C7 128°; S16-C17-O18-H38 -149°; C2 on C4 axial; C5 on C4 equatorial; O18 on C17 axial; C5 on N6 axial; F11 on C10 axial; hydrogen bond O18-H···N6 1.86 Å | 4.91
- 3: C1-C2-C4-C5 74°; C2-C4-C5-N6 62°; C4-C5-N6-C7 -100°; S16-C17-O18-H38 45°; C2 on C4 axial; C5 on C4 equatorial; O18 on C17 axial; C5 on N6 equatorial; F11 on C10 axial | 18.58
- 4: C1-C2-C4-C5 92°; C2-C4-C5-N6 -63°; C4-C5-N6-C7 123°; S16-C17-O18-H38 42° | 20.95
- 5: C1-C2-C4-C5 62°; C2-C4-C5-N6 34°; C4-C5-N6-C7 75°; S16-C17-O18-H38 40° | 25.70

**CC(=O)[C@@]1(CN2COC[C@@H](F)C2)CCCS[C@H]1O**

- 1: C1-C2-C4-C5 -136°; C2-C4-C5-N6 72°; C4-C5-N6-C7 -59°; S16-C17-O18-H38 -52°; C2 on C4 equatorial; C5 on C4 axial; O18 on C17 axial; C5 on N6 equatorial; F11 on C10 equatorial | 0.00
- 2: C1-C2-C4-C5 -61°; C2-C4-C5-N6 -73°; C4-C5-N6-C7 -139°; S16-C17-O18-H38 -163°; hydrogen bond O18-H···O3 2.07 Å | 3.18
- 3: C1-C2-C4-C5 -137°; C2-C4-C5-N6 64°; C4-C5-N6-C7 -117°; S16-C17-O18-H38 -55° | 3.78
- 4: C1-C2-C4-C5 74°; C2-C4-C5-N6 61°; C4-C5-N6-C7 137°; S16-C17-O18-H38 -44° | 5.64
- 5: C1-C2-C4-C5 69°; C2-C4-C5-N6 30°; C4-C5-N6-C7 75°; S16-C17-O18-H38 -46° | 5.94